Conformers (computed, isolated molecules, atoms numbered as in the SMILES, hydrogens last, ±0.1 kcal/mol)

FC(F)(F)[C@H]1CCC[C@@H]1S:

| conformer | shape | ΔE (kcal/mol) |
| --- | --- | --- |
| 1 | F1-C2-C5-C6 -55°; C8-C9-S10-H19 175° | 0.00 |
| 2 | F1-C2-C5-C6 178°; C8-C9-S10-H19 63° | 0.63 |
| 3 | F1-C2-C5-C6 -175°; C8-C9-S10-H19 -54° | 0.89 |
| 4 | F1-C2-C5-C6 -52°; C8-C9-S10-H19 -51° | 1.77 |

F[C@H]1CCC[C@H]1C1CC1:

| conformer | shape | ΔE (kcal/mol) |
| --- | --- | --- |
| 1 | C5-C6-C7-C8 -85° | 0.00 |
| 2 | C5-C6-C7-C8 -31° | 1.64 |
| 3 | C5-C6-C7-C8 -89° | 2.26 |
| 4 | C5-C6-C7-C8 18° | 2.52 |
| 5 | C5-C6-C7-C8 173° | 4.35 |

N#C[C@H]1CCC[C@H]1C(=O)O:

| conformer | shape | ΔE (kcal/mol) |
| --- | --- | --- |
| 1 | C6-C7-C8-O9 -8°; C7-C8-O10-H19 -179° | 0.00 |
| 2 | C6-C7-C8-O9 32°; C7-C8-O10-H19 -176° | 0.27 |
| 3 | C6-C7-C8-O9 -118°; C7-C8-O10-H19 177° | 0.93 |
| 4 | C6-C7-C8-O9 -111°; C7-C8-O10-H19 7°; hydrogen bond O10-H···N1 2.29 Å | 4.67 |
| 5 | C6-C7-C8-O9 5°; C7-C8-O10-H19 2° | 6.83 |

N#C[C@H]1CCC[C@@H]1C(=O)O:

| conformer | shape | ΔE (kcal/mol) |
| --- | --- | --- |
| 1 | C6-C7-C8-O9 -105°; C7-C8-O10-H19 -178° | 0.00 |
| 2 | C6-C7-C8-O9 -106°; C7-C8-O10-H19 -178° | 0.04 |
| 3 | C6-C7-C8-O9 110°; C7-C8-O10-H19 178° | 1.71 |
| 4 | C6-C7-C8-O9 -106°; C7-C8-O10-H19 3° | 4.87 |
| 5 | C6-C7-C8-O9 -95°; C7-C8-O10-H19 5° | 4.96 |